Bond strengths (calculated, isolated molecules, 298.15 K, from a machine-learned potential, ±0.5 kcal/mol):

CC(=O)CNC(=O)OCC#N:

bond  radicals formed                               bond dissociation enthalpy (kcal/mol)
C-C   [CH2]OC(=O)NCC(C)=O + [C]#N                   114.6
N-H   CC(=O)C[N]C(=O)OCC#N + hydrogen atom ([H])    111.1
C-N   CC(=O)C[NH] + N#CCO[C]=O                      105.0
C-O   CC(=O)CN[C]=O + N#CC[O]                       100.3
C-H   [CH2]C(=O)CNC(=O)OCC#N + hydrogen atom ([H])  96.6
C-N   [CH2]C(C)=O + N#CCOC([NH])=O                  93.1
C-H   CC(=O)CNC(=O)O[CH]C#N + hydrogen atom ([H])   89.9
C-C   methyl radical ([CH3]) + N#CCOC(=O)NC[C]=O    87.4
C-H   CC(=O)[CH]NC(=O)OCC#N + hydrogen atom ([H])   82.6
C-C   acetyl radical (C[C]=O) + [CH2]NC(=O)OCC#N    79.0
C-O   CC(=O)CNC([O])=O + [CH2]C#N                   77.2

OCC=CCC1CC1:

bond  radicals formed                           bond dissociation enthalpy (kcal/mol)
C-H   OC[C]=CCC1CC1 + hydrogen atom ([H])       109.8
C-H   OCC=CCC1[CH]C1 + hydrogen atom ([H])      108.9
C-H   OCC=[C]CC1CC1 + hydrogen atom ([H])       108.3
C-H   OCC=CC[C]1CC1 + hydrogen atom ([H])       106.6
O-H   [O]CC=CCC1CC1 + hydrogen atom ([H])       105.6
C-C   [CH]=CCO + [CH2]C1CC1                     98.4
C-C   [CH2]O + [CH]=CCC1CC1                     97.9
C-C   [CH2]C=CCO + [CH]1CC1                     84.0
C-H   OCC=C[CH]C1CC1 + hydrogen atom ([H])      83.5
C-H   O[CH]C=CCC1CC1 + hydrogen atom ([H])      80.3
C-O   hydroxyl radical ([OH]) + [CH2]C=CCC1CC1  79.4